Enthalpies of homolysis (computed, gas phase, 298.15 K, some bonds left out, from a machine-learned potential, ±1.8 kJ/mol)

ONC1CCNC1:

bond,radicals formed,enthalpy of homolysis (kJ/mol)
N-O,[OH] + [NH]C1CCNC1,267.5
C-N,[NH]O + [CH]1CCNC1,294.1
O-H,[O]NC1CCNC1 + [H],316.9
N-H,O[N]C1CCNC1 + [H],343.5
C-H,ONC1C[CH]NC1 + [H],381.3
C-H,ONC1[CH]NCC1 + [H],388.2
N-H,ONC1CC[N]C1 + [H],392.8
C-H,ON[C]1CCNC1 + [H],400.5
C-H,ONC1[CH]CNC1 + [H],412.7

ONC1CCNS1:

bond,radicals formed,enthalpy of homolysis (kJ/mol)
N-O,[OH] + [NH]C1CCNS1,255.7
C-N,[NH]O + [CH]1CCNS1,266.4
O-H,[O]NC1CCNS1 + [H],314.0
N-H,ONC1CC[N]S1 + [H],334.2
N-H,O[N]C1CCNS1 + [H],347.4
C-H,ON[C]1CCNS1 + [H],386.4
C-H,ONC1C[CH]NS1 + [H],396.6
C-H,ONC1[CH]CNS1 + [H],414.0

ONC1CCOC1:

bond,radicals formed,enthalpy of homolysis (kJ/mol)
N-O,[OH] + [NH]C1CCOC1,267.7
C-N,[NH]O + [CH]1CCOC1,293.2
O-H,[O]NC1CCOC1 + [H],318.0
N-H,O[N]C1CCOC1 + [H],342.9
C-H,ONC1[CH]OCC1 + [H],390.1
C-H,ONC1C[CH]OC1 + [H],392.5
C-H,ON[C]1CCOC1 + [H],400.3
C-H,ONC1[CH]COC1 + [H],414.0

ONC1CCON1:

bond,radicals formed,enthalpy of homolysis (kJ/mol)
N-O,[OH] + [NH]C1CCON1,270.0
C-N,[NH]O + [CH]1CCON1,294.4
O-H,[O]NC1CCON1 + [H],318.4
N-H,ONC1CCO[N]1 + [H],340.8
N-H,O[N]C1CCON1 + [H],348.0
C-H,ONC1C[CH]ON1 + [H],396.9
C-H,ON[C]1CCON1 + [H],400.1
C-H,ONC1[CH]CON1 + [H],420.2

ONC1CCSCO1:

bond,radicals formed,enthalpy of homolysis (kJ/mol)
N-O,[OH] + [NH]C1CCSCO1,264.9
O-H,[O]NC1CCSCO1 + [H],325.5
N-H,O[N]C1CCSCO1 + [H],356.7
C-H,ONC1CCS[CH]O1 + [H],388.4
C-H,ON[C]1CCSCO1 + [H],391.8
C-H,ONC1C[CH]SCO1 + [H],392.5
C-H,ONC1[CH]CSCO1 + [H],421.0

ONC1CNCN1:

bond,radicals formed,enthalpy of homolysis (kJ/mol)
N-O,[OH] + [NH]C1CNCN1,269.4
C-N,[NH]O + [CH]1CNCN1,285.0
O-H,[O]NC1CNCN1 + [H],315.6
N-H,O[N]C1CNCN1 + [H],335.6
C-H,ONC1CN[CH]N1 + [H],386.0
N-H,ONC1C[N]CN1 + [H],389.1
C-H,ONC1[CH]NCN1 + [H],395.7
N-H,ONC1CNC[N]1 + [H],400.0

ONC1CNCOC1:

bond,radicals formed,enthalpy of homolysis (kJ/mol)
N-O,[OH] + [NH]C1CNCOC1,248.6
C-N,[NH]O + [CH]1CNCOC1,285.5
O-H,[O]NC1CNCOC1 + [H],294.8
N-H,O[N]C1CNCOC1 + [H],327.3
C-H,ONC1CN[CH]OC1 + [H],377.5
C-H,ONC1[CH]NCOC1 + [H],383.6
C-H,ON[C]1CNCOC1 + [H],384.4
C-H,ONC1[CH]OCNC1 + [H],393.2
N-H,ONC1C[N]COC1 + [H],395.4

ONC1COC1:

bond,radicals formed,enthalpy of homolysis (kJ/mol)
N-O,[OH] + [NH]C1COC1,264.1
C-N,[NH]O + [CH]1COC1,304.5
O-H,[O]NC1COC1 + [H],315.1
N-H,O[N]C1COC1 + [H],340.0
C-H,ONC1[CH]OC1 + [H],400.1
C-H,ON[C]1COC1 + [H],408.8